## Calculated bond strengths of OCC1CCOC1 (isolated molecules, 298.15 K, ±1.8 kJ/mol)

| bond | radicals formed | bond dissociation enthalpy (kJ/mol) |
| --- | --- | --- |
| O-H | [O]CC1CCOC1 + hydrogen atom ([H]) | 442.8 |
| C-H | OC[C]1CCOC1 + hydrogen atom ([H]) | 414.0 |
| C-H | OCC1[CH]COC1 + hydrogen atom ([H]) | 413.5 |
| C-O | hydroxyl radical ([OH]) + [CH2]C1CCOC1 | 398.1 |
| C-H | OCC1C[CH]OC1 + hydrogen atom ([H]) | 394.6 |
| C-H | OCC1[CH]OCC1 + hydrogen atom ([H]) | 393.7 |
| C-H | O[CH]C1CCOC1 + hydrogen atom ([H]) | 393.3 |
| C-C | [CH2]O + [CH]1CCOC1 | 358.5 |